## Conformers, calculated (gas phase, atoms numbered as in the SMILES, hydrogens last, from a machine-learned potential, ±0.4 kJ/mol)

### CN(C)C[C@@](O)(C#N)c1ccc(C(F)(F)F)cc1

conformer: shape | energy above the lowest (kJ/mol)
1: C1-N2-C4-C5 143°; N2-C4-C5-O6 -43°; C4-C5-O6-H27 33°; C4-C5-C9-C10 97°; C11-C12-C13-F14 -9°; hydrogen bond O6-H···N2 2.02 Å | 0.0
2: C1-N2-C4-C5 145°; N2-C4-C5-O6 -42°; C4-C5-O6-H27 31°; C4-C5-C9-C10 98°; C11-C12-C13-F14 52°; hydrogen bond O6-H···N2 2.01 Å | 0.0
3: C1-N2-C4-C5 93°; N2-C4-C5-O6 44°; C4-C5-O6-H27 -31°; C4-C5-C9-C10 117°; C11-C12-C13-F14 160°; hydrogen bond O6-H···N2 2.00 Å | 6.8
4: C1-N2-C4-C5 124°; N2-C4-C5-O6 -179°; C4-C5-O6-H27 180°; C4-C5-C9-C10 83°; C11-C12-C13-F14 80° | 12.8
5: C1-N2-C4-C5 137°; N2-C4-C5-O6 63°; C4-C5-O6-H27 -176°; C4-C5-C9-C10 -94°; C11-C12-C13-F14 57° | 17.2

### Clc1ccc(-c2cccc3ccccc23)cc1

conformer: shape; energy above the lowest (kJ/mol)
1: C4-C5-C6-C7 -121°; 0.0
2: C4-C5-C6-C7 90°; 2.6

### Cc1ccc(/C=C\C=C\C(=O)O)cc1

conformer: shape | energy above the lowest (kJ/mol)
1: C4-C5-C6-C7 38°; C6-C7-C8-C9 -175°; C8-C9-C10-O11 -1°; C9-C10-O12-H24 180° | 0.0
2: C4-C5-C6-C7 39°; C6-C7-C8-C9 -175°; C8-C9-C10-O11 179°; C9-C10-O12-H24 180° | 1.3
3: C4-C5-C6-C7 142°; C6-C7-C8-C9 175°; C8-C9-C10-O11 -180°; C9-C10-O12-H24 -180° | 1.4
4: C4-C5-C6-C7 45°; C6-C7-C8-C9 37°; C8-C9-C10-O11 1°; C9-C10-O12-H24 180° | 17.7
5: C4-C5-C6-C7 -138°; C6-C7-C8-C9 37°; C8-C9-C10-O11 180°; C9-C10-O12-H24 -180° | 19.4

### C=CCC#CC=O

conformer: shape; energy above the lowest (kJ/mol)
1: C1-C2-C3-C4 0°; 0.0
2: C1-C2-C3-C4 123°; 2.1
3: C1-C2-C3-C4 124°; 2.4

### CC[C@@H](NO)c1n[nH]c(SC)c1C

conformer: shape | energy above the lowest (kJ/mol)
1: C1-C2-C3-N4 177°; C2-C3-N4-O5 -72°; C3-N4-O5-H21 125°; C2-C3-C6-N7 120°; N8-C9-S10-C11 -106° | 0.0
2: C1-C2-C3-N4 179°; C2-C3-N4-O5 -72°; C3-N4-O5-H21 124°; C2-C3-C6-N7 121°; N8-C9-S10-C11 93° | 1.1
3: C1-C2-C3-N4 175°; C2-C3-N4-O5 -178°; C3-N4-O5-H21 126°; C2-C3-C6-N7 -62°; N8-C9-S10-C11 100° | 1.6
4: C1-C2-C3-N4 173°; C2-C3-N4-O5 70°; C3-N4-O5-H21 -125°; C2-C3-C6-N7 138°; N8-C9-S10-C11 -103° | 2.9

### O=C(N[C@@H](F)Br)c1ccccc1

1: O1-C2-N3-C4 -3°; C2-N3-C4-F5 133°; O1-C2-C7-C8 21° | 0.0
2: O1-C2-N3-C4 1°; C2-N3-C4-F5 102°; O1-C2-C7-C8 155° | 0.2
3: O1-C2-N3-C4 157°; C2-N3-C4-F5 118°; O1-C2-C7-C8 139° | 12.1
4: O1-C2-N3-C4 6°; C2-N3-C4-F5 -63°; O1-C2-C7-C8 158° | 20.2